Conformers (calculated, isolated molecules, atoms numbered as in the SMILES, hydrogens last, ±0.4 kJ/mol)

C=Cc1ccc(C(C)C)o1:

| conformer | shape | ΔE (kJ/mol) |
| --- | --- | --- |
| 1 | C1-C2-C3-C4 -180°; C5-C6-C7-C8 -118° | 0.00 |
| 2 | C1-C2-C3-C4 -180°; C5-C6-C7-C8 61° | 5.36 |
| 3 | C1-C2-C3-C4 0°; C5-C6-C7-C8 -118° | 6.08 |
| 4 | C1-C2-C3-C4 0°; C5-C6-C7-C8 62° | 11.13 |

C=Cc1ccc(CC#N)o1:

| conformer | shape | ΔE (kJ/mol) |
| --- | --- | --- |
| 1 | C1-C2-C3-C4 -180°; C5-C6-C7-C8 -63° | 0.00 |
| 2 | C1-C2-C3-C4 0°; C5-C6-C7-C8 -66° | 5.27 |

C=Cc1ccc(P(C)(C)=O)o1:

| conformer | shape | ΔE (kJ/mol) |
| --- | --- | --- |
| 1 | C1-C2-C3-C4 180°; C5-C6-P7-C8 -125° | 0.00 |
| 2 | C1-C2-C3-C4 0°; C5-C6-P7-C8 125° | 5.23 |

C=Cc1ccc(S)o1:

| conformer | shape | ΔE (kJ/mol) |
| --- | --- | --- |
| 1 | C1-C2-C3-C4 -179°; C5-C6-S7-H14 111° | 0.00 |
| 2 | C1-C2-C3-C4 180°; C5-C6-S7-H14 1° | 7.29 |
| 3 | C1-C2-C3-C4 0°; C5-C6-S7-H14 178° | 12.65 |
| 4 | C1-C2-C3-C4 1°; C5-C6-S7-H14 -4° | 13.37 |